Calculated bond strengths (gas phase, 298.15 K, some bonds left out, from a machine-learned potential, ±0.02 eV)

COc1ccc2cccc(C#N)c2c1:

bond	radicals formed	bond dissociation enthalpy (eV)
C-O	[CH3] + N#Cc1cccc2ccc([O])cc12	2.876
C-O	C[O] + N#Cc1cccc2cc[c]cc12	4.513
C-C	COc1ccc2ccc[c]c2c1 + [C]#N	5.885
C-H	[CH2]Oc1ccc2cccc(C#N)c2c1 + [H]	4.280
C-H	COc1[c]cc2cccc(C#N)c2c1 + [H]	4.985
C-H	COc1c[c]c2cccc(C#N)c2c1 + [H]	4.923
C-H	COc1ccc2[c]ccc(C#N)c2c1 + [H]	4.911
C-H	COc1ccc2c[c]cc(C#N)c2c1 + [H]	4.934
C-H	COc1ccc2cc[c]c(C#N)c2c1 + [H]	4.958
C-H	COc1[c]c2c(C#N)cccc2cc1 + [H]	4.966

N#Cc1ccc(-c2cc(CN)on2)cc1:

bond	radicals formed	bond dissociation enthalpy (eV)
C-C	[C]#N + NCc1cc(-c2cc[c]cc2)no1	5.794
C-C	N#Cc1cc[c]cc1 + NCc1c[c]no1	5.345
C-C	N#Cc1ccc(-c2c[c]on2)cc1 + [CH2]N	4.530
C-N	[CH2]c1cc(-c2ccc(C#N)cc2)no1 + [NH2]	3.163
C-H	N#Cc1[c]cc(-c2cc(CN)on2)cc1 + [H]	4.974
C-H	N#Cc1c[c]c(-c2cc(CN)on2)cc1 + [H]	4.908
C-H	N#Cc1ccc(-c2[c]c(CN)on2)cc1 + [H]	5.238
C-H	N#Cc1ccc(-c2cc([CH]N)on2)cc1 + [H]	3.494
N-H	N#Cc1ccc(-c2cc(C[NH])on2)cc1 + [H]	4.355

CS(=O)(=O)c1ccc(C(=O)O)s1:

bond	radicals formed	bond dissociation enthalpy (eV)
C-S	[CH3] + O=C(O)c1ccc([S](=O)=O)s1	3.161
C-S	C[S](=O)=O + O=C(O)c1cc[c]s1	3.664
C-C	CS(=O)(=O)c1cc[c]s1 + O=[C]O	4.762
C-O	CS(=O)(=O)c1ccc([C]=O)s1 + [OH]	4.718
C-H	[CH2]S(=O)(=O)c1ccc(C(=O)O)s1 + [H]	4.512
C-H	CS(=O)(=O)c1[c]cc(C(=O)O)s1 + [H]	5.103
C-H	CS(=O)(=O)c1c[c]c(C(=O)O)s1 + [H]	5.083
O-H	CS(=O)(=O)c1ccc(C([O])=O)s1 + [H]	4.830

COC(=O)C1CC(C)C(=O)O1:

bond	radicals formed	bond dissociation enthalpy (eV)
C-O	[CH3] + CC1CC(C([O])=O)OC1=O	3.883
C-O	C[O] + CC1CC([C]=O)OC1=O	4.372
C-C	CO[C]=O + CC1C[CH]OC1=O	3.859
C-C	COC(=O)C1C[CH]C(=O)O1 + [CH3]	3.737
C-H	[CH2]OC(=O)C1CC(C)C(=O)O1 + [H]	4.333
C-H	COC(=O)[C]1CC(C)C(=O)O1 + [H]	3.864
C-H	COC(=O)C1[CH]C(C)C(=O)O1 + [H]	4.337
C-H	COC(=O)C1C[C](C)C(=O)O1 + [H]	3.975
C-H	[CH2]C1CC(C(=O)OC)OC1=O + [H]	4.441

C[Si](C)(C)C=CCCl:

bond	radicals formed	bond dissociation enthalpy (eV)
C-Si	[CH3] + C[Si](C)C=CCCl	3.906
C-Si	C[Si](C)C + [CH]=CCCl	4.409
C-C	[CH]=C[Si](C)(C)C + [CH2]Cl	4.120
C-Cl	[CH2]C=C[Si](C)(C)C + [Cl]	2.954
C-H	[CH2][Si](C)(C)C=CCCl + [H]	4.399
C-H	C[Si](C)(C)[C]=CCCl + [H]	4.413
C-H	C[Si](C)(C)C=[C]CCl + [H]	4.544
C-H	C[Si](C)(C)C=C[CH]Cl + [H]	3.562

CCC1CCCCC1C(C)(C)C:

bond	radicals formed	bond dissociation enthalpy (eV)
C-C	[CH3] + [CH2]C1CCCCC1C(C)(C)C	3.786
C-C	[CH2]C + CC(C)(C)C1[CH]CCCC1	3.573
C-C	CCC1[CH]CCCC1 + C[C](C)C	3.400
C-C	CCC1CCCCC1[C](C)C + [CH3]	3.511
C-H	C[CH]C1CCCCC1C(C)(C)C + [H]	4.181
C-H	CC[C]1CCCCC1C(C)(C)C + [H]	4.204
C-H	CCC1[CH]CCCC1C(C)(C)C + [H]	4.278
C-H	CCC1CC[CH]CC1C(C)(C)C + [H]	4.283
C-H	CCC1CCC[CH]C1C(C)(C)C + [H]	4.247
C-H	CCC1CCCC[C]1C(C)(C)C + [H]	4.087
C-H	[CH2]C(C)(C)C1CCCCC1CC + [H]	4.361